Calculated proton affinities (isolated molecules, 298.15 K, from a machine-learned potential, ±0.02 eV):

N#CCC(N)Cc1ccco1:

| ion formed | atom | proton affinity (eV) |
| --- | --- | --- |
| N#CCC([NH3+])Cc1ccco1 | N | 9.437 |
| [NH+]#CCC(N)Cc1ccco1 | N | 8.544 |

N#CCC(N)c1cccs1:

| ion formed | atom | proton affinity (eV) |
| --- | --- | --- |
| N#CCC([NH3+])c1cccs1 | N | 9.188 |
| [NH+]#CCC(N)c1cccs1 | N | 8.473 |

N#CCCC(N)C#N:

| ion formed | atom | proton affinity (eV) |
| --- | --- | --- |
| N#CCCC([NH3+])C#N | N | 8.793 |
| N#CC(N)CCC#[NH+] | N | 8.295 |
| N#CCCC(N)C#[NH+] | N | 8.200 |

N#Cc1ccc(C(N)CCC(=O)O)cc1:

| ion formed | atom | proton affinity (eV) |
| --- | --- | --- |
| N#Cc1ccc(C([NH3+])CCC(=O)O)cc1 | N | 9.756 |
| [NH+]#Cc1ccc(C(N)CCC(=O)O)cc1 | N | 8.640 |